A distorted molecule: calculated forces (kcal/mol/Å, ±0.2) and positions (Å); atoms in the order of the SMILES, hydrogens last

C[C@H](Cl)c1ccc(C(F)(F)F)cc1

Energy above the relaxed shape: 36.2 kcal/mol

21
forces, positions
C 24.7 -129.5 -2.1 -1.377 -0.012 -2.844
C 6.4 68.2 -54.9 -1.807 -0.645 -1.475
Cl -30.5 10.1 12.6 -3.350 0.065 -1.093
C 90.6 31.7 106.8 -0.828 -0.353 -0.482
C -93.8 28.8 -110.4 -0.462 0.944 0.064
C 22.1 -49.6 19.0 0.477 1.263 0.939
C -27.3 -31.1 -45.6 1.221 0.239 1.494
C 47.1 57.6 132.2 2.181 0.475 2.475
F 9.1 1.8 -32.0 2.848 1.637 2.379
F -12.0 -18.9 -21.4 1.592 0.704 3.740
F 4.0 -16.4 -18.5 3.073 -0.459 2.738
C -32.6 3.2 -22.6 1.002 -1.039 1.072
C -1.8 -9.1 -4.4 -0.019 -1.310 0.127
H -29.8 12.6 9.8 -0.393 -0.512 -3.159
H 4.9 84.2 9.6 -1.187 0.971 -2.851
H -5.0 6.0 -7.9 -2.117 -0.313 -3.568
H -4.4 -52.1 -7.9 -1.966 -1.657 -1.562
H 9.8 -23.2 21.1 -0.974 1.814 -0.458
H 6.8 65.6 13.5 0.713 2.212 1.203
H 11.6 -21.4 7.4 1.573 -1.823 1.476
H 0.2 -18.5 -4.0 -0.174 -2.329 -0.139

Bond to hydrogen, length, relaxed length, force on H away from its neighbour:
C1–H14 1.148 1.090 -33.7
C1–H15 1.001 1.089 83.5
C1–H16 1.078 1.088 7.1
C2–H17 1.028 1.087 52.6
C5–H18 1.136 1.081 -31.9
C6–H19 1.013 1.081 66.6
C12–H20 1.051 1.080 25.1
C13–H21 1.064 1.082 18.7